Distorted molecules, computed forces (eV/Å, ±0.009) and positions (Å). Atoms in the order of the SMILES, hydrogens last

# C=CO[C@H](O)/C=C/SC

Energy above the relaxed shape: 4.716 eV

atom Fx Fy Fz x y z
C1 4.003 5.028 3.205 0.862 -2.621 2.200
C2 -3.210 -1.028 -3.855 -0.002 -2.188 1.386
O3 0.466 1.904 2.086 -0.079 -1.113 0.597
C4 -1.457 4.665 -4.907 0.776 -0.160 1.152
O5 10.044 -12.230 0.151 0.451 0.420 2.344
C6 6.295 2.113 8.336 0.758 0.976 0.032
C7 -4.137 2.139 -6.244 0.031 1.043 -0.958
S8 -0.802 -3.691 1.554 -0.149 2.635 -2.081
C9 1.688 -0.209 -4.068 -1.410 1.770 -3.088
H10 -0.333 -2.098 -0.923 1.448 -1.753 2.712
H11 -0.352 -3.326 1.527 0.847 -3.484 2.694
H12 -1.713 -2.658 -0.160 -0.767 -2.709 0.946
H13 1.704 -0.568 1.275 1.736 -0.554 1.044
H14 -9.295 10.654 0.230 -0.065 1.029 2.433
H15 -2.010 -2.659 -1.375 1.477 1.939 0.429
H16 0.186 0.357 -0.149 -0.651 0.242 -1.247
H17 0.973 -0.320 0.640 -2.473 1.648 -2.809
H18 -0.429 -0.425 0.079 -1.446 2.541 -3.890
H19 -1.621 2.353 2.598 -0.905 0.825 -3.796

# Nc1ccc(CC(=O)O)o1

Energy above the relaxed shape: 7.082 eV

atom Fx Fy Fz x y z
N1 -12.078 -11.340 -4.815 0.032 -1.272 2.790
C2 -6.165 0.242 -2.636 -0.405 -1.084 1.558
C3 10.197 2.529 -2.837 -1.836 -1.146 0.997
C4 2.781 1.480 -0.668 -1.560 -0.691 -0.349
C5 -9.705 0.495 -11.836 -0.093 -0.345 -0.372
C6 1.045 3.578 13.072 0.671 0.108 -1.597
C7 5.485 -7.451 -9.576 0.989 1.626 -1.250
O8 -4.608 7.137 8.417 0.601 2.337 -0.518
O9 0.732 4.510 1.201 1.923 1.997 -2.235
O10 4.383 -2.862 10.307 0.450 -0.527 0.658
H11 15.573 11.584 5.744 0.642 -0.809 2.996
H12 -1.710 -0.481 1.680 -0.622 -1.463 3.458
H13 -4.215 -1.636 2.464 -2.650 -1.439 1.436
H14 0.850 -0.833 1.478 -2.223 -0.394 -1.223
H15 5.362 -3.021 -1.028 1.529 -0.299 -1.727
H16 -7.016 0.712 -10.052 0.174 0.233 -2.321
H17 -0.910 -4.641 -0.913 2.133 3.096 -2.024

# C[C@H](COc1ccccc1)OC(=O)CC=O

Energy above the relaxed shape: 7.372 eV

atom Fx Fy Fz x y z
C1 -0.966 -0.995 -4.795 0.490 -0.175 -2.678
C2 -0.555 2.862 0.952 -0.075 -0.423 -1.352
C3 6.532 6.161 -8.208 0.762 -1.183 -0.408
O4 -2.048 -0.542 2.166 2.019 -0.370 -0.246
C5 6.039 -5.937 -9.075 1.998 0.635 0.861
C6 5.010 4.127 3.000 3.184 1.243 0.704
C7 -2.541 1.714 3.392 3.376 2.332 1.568
C8 0.203 0.915 -1.841 2.243 2.744 2.518
C9 2.260 0.797 1.725 0.959 2.141 2.338
C10 -9.588 3.212 6.018 0.980 1.091 1.370
O11 -6.055 -4.764 0.299 -1.209 -1.069 -1.606
C12 1.043 -2.347 -8.271 -2.285 -1.069 -0.543
O13 0.091 4.271 6.522 -2.146 -0.278 0.242
C14 7.269 -8.813 9.212 -3.550 -1.825 -0.960
C15 0.793 4.625 -3.032 -4.355 -2.116 0.377
O16 -1.149 -3.834 0.940 -4.861 -3.112 0.671
H17 1.354 -0.286 1.543 -0.296 0.355 -3.358
H18 0.112 1.539 2.340 0.610 -1.123 -3.419
H19 0.821 0.538 -0.088 1.401 0.362 -2.654
H20 1.401 0.078 0.195 -0.476 0.531 -0.942
H21 1.152 -3.212 -1.475 1.083 -1.986 -0.914
H22 -4.926 -2.311 10.082 0.370 -1.374 0.375
H23 -1.199 -0.875 -0.427 4.132 1.019 0.198
H24 -0.212 -1.346 -1.519 4.219 3.008 1.886
H25 -0.399 -2.344 -0.766 2.412 3.748 3.097
H26 1.339 -0.241 -2.008 0.111 2.330 3.108
H27 -0.076 -0.574 -0.344 -0.002 0.676 1.238
H28 -1.268 3.349 -0.372 -3.123 -3.016 -1.136
H29 -4.520 3.624 -7.192 -3.989 -1.464 -1.683
H30 0.081 0.607 1.025 -4.552 -1.187 0.886

# O=C(Cc1ccccc1)OC(=O)CC(F)F

Energy above the relaxed shape: 9.018 eV

atom Fx Fy Fz x y z
O1 0.681 2.629 -3.772 1.746 -0.456 -3.241
C2 0.230 -2.478 3.784 0.831 -0.180 -2.581
C3 7.737 1.383 -6.784 -0.201 0.959 -2.110
C4 2.724 4.157 10.706 0.004 1.290 -0.823
C5 0.247 -0.571 4.798 1.117 2.073 -0.370
C6 -8.851 -4.210 -4.491 1.571 2.453 1.169
C7 6.806 4.947 1.838 0.282 2.109 1.961
C8 -3.056 -2.569 1.507 -0.889 1.704 1.496
C9 0.730 -1.074 -7.097 -0.953 1.129 0.295
O10 -2.253 -0.046 1.560 1.004 -1.265 -1.511
C11 -1.185 0.502 0.734 -0.111 -1.764 -0.948
O12 1.282 -0.556 0.845 -1.217 -1.610 -1.460
C13 -0.294 -0.772 -4.608 0.223 -2.454 0.443
C14 -5.866 10.836 -21.329 -0.988 -2.926 1.244
F15 -0.368 1.980 1.509 -1.714 -1.822 1.526
F16 5.668 -13.794 20.549 -0.772 -3.579 2.074
H17 -6.471 -2.297 -1.770 -1.066 0.601 -2.259
H18 -1.399 -1.470 1.403 0.170 1.809 -2.856
H19 2.298 1.013 -2.506 1.822 2.357 -1.030
H20 1.177 0.730 0.613 2.242 3.232 1.329
H21 -0.151 -0.842 -0.487 0.318 2.590 2.965
H22 1.175 0.740 -0.631 -1.764 1.482 2.177
H23 -1.844 -0.423 1.531 -1.704 0.630 -0.281
H24 1.221 2.512 2.093 0.842 -1.779 0.879
H25 -1.215 -0.889 0.831 1.050 -3.103 0.052
H26 0.979 0.562 -0.828 -1.769 -3.464 0.611

# C#C[C@H]1C=CCC[C@@H]1c1ccco1

Energy above the relaxed shape: 0.504 eV

atom Fx Fy Fz x y z
C1 0.021 -0.010 -0.008 2.532 -0.470 -2.119
C2 -0.011 0.014 0.014 1.706 0.130 -1.478
C3 0.051 -0.202 0.175 0.680 0.847 -0.717
C4 -0.021 -0.007 -0.004 0.022 1.900 -1.579
C5 -0.001 -0.010 0.007 -1.289 2.137 -1.580
C6 0.003 -0.027 -0.028 -2.261 1.410 -0.699
C7 0.172 -0.167 0.170 -1.548 0.659 0.417
C8 0.429 -1.388 0.469 -0.361 -0.133 -0.135
C9 -1.919 9.719 -1.271 0.262 -1.132 0.889
C10 0.967 -6.255 0.208 0.459 -2.364 0.943
C11 0.383 -0.237 0.728 1.103 -2.619 2.197
C12 0.078 -0.104 0.136 1.231 -1.415 2.802
O13 -0.101 -1.303 -0.575 0.713 -0.428 2.020
H14 -0.012 0.006 0.003 3.269 -0.995 -2.673
H15 0.008 0.000 0.001 1.177 1.341 0.125
H16 -0.003 -0.014 0.015 0.678 2.466 -2.229
H17 -0.004 0.006 -0.005 -1.683 2.893 -2.248
H18 0.007 0.016 0.007 -2.848 0.712 -1.306
H19 0.013 -0.005 0.006 -2.976 2.119 -0.278
H20 -0.032 0.003 0.009 -2.234 -0.018 0.925
H21 -0.009 -0.011 -0.002 -1.180 1.366 1.164
H22 -0.071 0.109 -0.128 -0.710 -0.771 -0.951
H23 0.025 -0.075 0.032 0.200 -3.075 0.179
H24 -0.001 0.004 0.003 1.428 -3.566 2.590
H25 0.027 -0.062 0.037 1.644 -1.100 3.742

# CN(/C=C/[Si](C)(C)C)CCCO

Energy above the relaxed shape: 0.362 eV

atom Fx Fy Fz x y z
C1 -0.137 1.134 2.040 -2.043 -1.339 0.315
N2 -0.872 -0.096 -0.346 -1.318 -0.396 -0.514
C3 -0.525 -0.273 0.410 -0.013 -0.111 -0.148
C4 -0.120 0.010 0.052 0.586 -0.448 1.009
Si5 0.546 0.442 1.215 2.298 0.098 1.373
C6 0.582 0.111 0.015 2.334 1.177 2.947
C7 -1.097 0.918 -0.118 3.025 1.072 -0.034
C8 0.917 0.190 -1.865 3.362 -1.385 1.742
C9 -0.787 -1.077 0.728 -1.537 -0.616 -1.956
C10 -0.093 -0.872 1.481 -2.916 -0.210 -2.483
C11 -0.375 1.090 -0.947 -3.216 1.232 -2.230
O12 -0.322 0.239 -0.043 -3.438 1.535 -0.876
H13 -0.139 0.201 -0.287 -3.067 -1.464 -0.006
H14 0.202 -0.683 -1.809 -2.099 -0.950 1.407
H15 0.365 -0.632 0.162 -1.569 -2.302 0.303
H16 0.361 0.145 -0.238 0.477 0.498 -0.884
H17 0.199 0.135 -0.304 0.032 -1.036 1.748
H18 -0.518 -0.559 -0.346 3.349 1.530 3.253
H19 -0.351 0.041 -0.005 1.785 2.101 2.792
H20 0.038 0.135 -0.233 1.903 0.652 3.811
H21 -0.073 -0.329 -0.610 3.047 0.478 -0.928
H22 0.414 0.203 0.289 4.038 1.382 0.144
H23 0.634 -0.800 0.179 2.403 1.987 -0.245
H24 0.054 0.467 0.602 3.425 -2.039 0.837
H25 -0.251 -0.067 -0.099 4.384 -1.084 2.014
H26 -0.619 -0.778 1.201 2.983 -1.986 2.513
H27 -0.035 0.257 -0.038 -1.340 -1.681 -2.183
H28 0.986 0.773 -0.930 -0.798 -0.041 -2.429
H29 0.572 0.220 -0.315 -3.724 -0.796 -1.986
H30 0.067 -0.012 -0.613 -2.970 -0.448 -3.528
H31 0.393 0.101 0.021 -4.167 1.474 -2.728
H32 -0.538 -0.416 0.426 -2.419 1.882 -2.687
H33 0.521 -0.220 0.330 -2.683 1.209 -0.396